Computed positions (Å), relaxed molecules. Atoms in the order of the SMILES, hydrogens last

atom x y z
F1 0.21 -0.99 -2.75
C2 -0.21 -1.75 -1.65
C3 -0.19 -0.92 -0.40
C4 -1.16 0.26 -0.49
C5 -1.15 1.10 0.79
C6 0.26 1.58 1.11
C7 1.22 0.40 1.22
C8 1.21 -0.43 -0.06
H9 -1.21 -2.12 -1.88
H10 0.48 -2.59 -1.58
H11 -0.53 -1.58 0.41
H12 -0.87 0.88 -1.34
H13 -2.17 -0.11 -0.69
H14 -1.53 0.49 1.62
H15 -1.83 1.94 0.68
H16 0.60 2.25 0.32
H17 0.25 2.16 2.04
H18 2.23 0.76 1.43
H19 0.93 -0.22 2.07
H20 1.59 0.17 -0.89
H21 1.89 -1.29 0.05

SMILES: FCC1CCCCC1

---

atom x y z
C1 -2.62 -0.82 0.06
S2 -1.42 0.41 0.45
O3 -1.35 0.56 1.87
O4 -1.65 1.55 -0.38
C5 0.14 -0.27 -0.13
Br6 0.48 -2.00 0.68
C7 1.25 0.72 0.19
C8 2.60 0.31 -0.35
Cl9 2.57 0.16 -2.13
H10 -2.45 -1.70 0.67
H11 -3.57 -0.36 0.29
H12 -2.56 -1.05 -1.00
H13 0.05 -0.44 -1.20
H14 1.32 0.84 1.27
H15 0.96 1.68 -0.24
H16 2.92 -0.65 0.04
H17 3.34 1.07 -0.11

SMILES: CS(=O)(=O)[C@H](Br)CCCl

---

atom x y z
C1 -0.93 1.73 -1.72
O2 -0.59 0.38 -1.40
C3 0.28 0.23 -0.38
C4 0.52 -1.23 -0.10
C5 -0.54 -1.77 0.85
N6 -1.79 -1.84 0.32
O7 -0.27 -2.11 1.99
N8 0.75 1.24 0.22
C9 1.63 1.02 1.33
Br10 3.48 0.73 0.73
H11 -1.62 1.66 -2.56
H12 -1.40 2.22 -0.87
H13 -0.04 2.29 -2.00
H14 0.48 -1.77 -1.04
H15 1.49 -1.38 0.36
H16 -1.99 -1.38 -0.55
H17 -2.54 -2.07 0.94
H18 1.68 1.91 1.94
H19 1.38 0.15 1.94

SMILES: CO/C(CC(N)=O)=N/CBr

---

atom x y z
C1 -1.43 2.44 -1.93
C2 -2.22 1.64 -1.21
O3 -1.88 0.51 -0.54
C4 -0.53 0.06 -0.66
C5 -0.56 -1.39 -0.25
C6 0.26 -1.94 0.64
C7 0.24 -3.39 1.04
C8 -0.75 -4.18 0.32
N9 -1.54 -4.79 -0.26
C10 0.42 0.91 0.13
C11 1.70 1.25 -0.19
C12 2.34 2.02 0.82
C13 1.52 2.24 1.89
S14 -0.02 1.53 1.67
H15 -1.88 3.29 -2.41
H16 -0.37 2.29 -2.05
H17 -3.27 1.84 -1.08
H18 -0.24 0.12 -1.71
H19 -1.32 -1.98 -0.75
H20 1.01 -1.33 1.13
H21 1.22 -3.83 0.87
H22 0.04 -3.47 2.11
H23 2.17 0.96 -1.12
H24 3.35 2.39 0.76
H25 1.73 2.81 2.78

SMILES: C=CO[C@H](/C=C/CC#N)c1cccs1

---

atom x y z
C1 -2.90 -1.91 4.60
C2 -2.20 -0.83 3.91
C3 -1.62 0.06 3.34
C4 -0.96 1.14 2.68
C5 0.10 0.99 1.92
C6 1.15 0.86 1.15
C7 1.10 0.61 -0.30
C8 -0.11 0.46 -0.99
C9 -0.12 0.23 -2.35
C10 1.07 0.14 -3.08
C11 1.04 -0.08 -4.57
C12 2.27 0.28 -2.40
C13 2.29 0.51 -1.03
H14 -3.87 -1.58 4.95
H15 -3.04 -2.76 3.93
H16 -2.32 -2.25 5.46
H17 -1.38 2.14 2.82
H18 2.13 0.93 1.59
H19 -1.04 0.53 -0.44
H20 -1.07 0.12 -2.87
H21 2.00 -0.44 -4.93
H22 0.80 0.85 -5.10
H23 0.28 -0.81 -4.84
H24 3.20 0.20 -2.94
H25 3.23 0.61 -0.51

SMILES: CC#CC=C=Cc1ccc(C)cc1

---

atom x y z
C1 1.98 3.40 -0.66
C2 1.22 2.30 -0.53
C3 -0.12 2.32 0.02
C4 -0.88 1.24 0.20
O5 -0.43 -0.01 -0.09
C6 -1.45 -1.01 -0.14
C7 -0.80 -2.36 -0.33
C8 0.15 -2.73 0.81
O9 1.37 -2.02 0.77
H10 1.62 4.37 -0.35
H11 2.97 3.34 -1.08
H12 1.60 1.34 -0.85
H13 -0.55 3.27 0.31
H14 -1.89 1.29 0.60
H15 -2.02 -0.99 0.79
H16 -2.13 -0.79 -0.97
H17 -0.25 -2.38 -1.27
H18 -1.59 -3.11 -0.39
H19 -0.36 -2.59 1.77
H20 0.41 -3.79 0.74
H21 1.15 -1.09 0.66

SMILES: C=C/C=C\OCCCO

---

atom x y z
C1 -1.62 -0.56 0.97
C2 -0.38 -0.24 0.21
C3 0.49 -1.04 -0.48
C4 1.52 -0.22 -1.02
C5 1.23 1.06 -0.63
Br6 2.12 2.66 -0.97
N7 0.08 1.05 0.11
H8 -1.82 -1.63 0.90
H9 -2.49 -0.04 0.56
H10 -1.54 -0.30 2.03
H11 0.40 -2.11 -0.59
H12 2.36 -0.52 -1.62
H13 -0.34 1.87 0.51

SMILES: Cc1ccc(Br)[nH]1

---

atom x y z
C1 -1.61 3.01 -0.98
C2 -1.54 1.69 -0.84
C3 -1.06 1.01 0.41
O4 0.06 0.18 0.14
C5 1.23 0.90 -0.14
C6 2.35 -0.04 -0.44
C7 2.23 -1.36 -0.44
C8 3.36 -2.28 -0.75
F9 4.47 -1.60 -1.13
F10 3.02 -3.10 -1.78
C11 -2.14 0.14 0.99
C12 -1.80 -1.01 1.89
C13 -2.32 -1.27 0.50
H14 -1.31 3.68 -0.17
H15 -1.99 3.47 -1.88
H16 -1.84 1.03 -1.64
H17 -0.77 1.77 1.15
H18 1.50 1.54 0.71
H19 1.09 1.57 -1.00
H20 3.31 0.42 -0.67
H21 1.29 -1.83 -0.20
H22 3.65 -2.92 0.09
H23 -3.04 0.69 1.23
H24 -2.45 -1.21 2.73
H25 -0.75 -1.21 2.06
H26 -1.62 -1.63 -0.23
H27 -3.33 -1.64 0.40

SMILES: C=C[C@H](OC/C=C/C(F)F)C1CC1